Conformers, calculated (gas phase, atoms numbered as in the SMILES, hydrogens last, ±0.1 kcal/mol)

**c1ccc2c(c1)NC[C@@H]2CC1CC[C@H]2CC[C@@H]2CC1**

conformer,shape,energy above the lowest (kcal/mol)
1,C8-C9-C10-C11 -51°; C9-C10-C11-C12 -80°,0.00
2,C8-C9-C10-C11 -56°; C9-C10-C11-C12 146°,0.26
3,C8-C9-C10-C11 62°; C9-C10-C11-C12 -168°,0.47
4,C8-C9-C10-C11 64°; C9-C10-C11-C12 145°,0.61
5,C8-C9-C10-C11 60°; C9-C10-C11-C12 58°,1.39

**CC(=O)N[C@@H](C#N)C[S@@](C)=O**

conformer,shape,energy above the lowest (kcal/mol)
1,C1-C2-N4-C5 -179°; C2-N4-C5-C6 115°; N4-C5-C8-S9 -61°; C5-C8-S9-C10 -87°; hydrogen bond N4-H···O11 2.02 Å,0.00
2,C1-C2-N4-C5 172°; C2-N4-C5-C6 75°; N4-C5-C8-S9 56°; C5-C8-S9-C10 177°; hydrogen bond N4-H···O11 2.05 Å,1.34
3,C1-C2-N4-C5 172°; C2-N4-C5-C6 160°; N4-C5-C8-S9 -37°; C5-C8-S9-C10 -158°,2.46
4,C1-C2-N4-C5 177°; C2-N4-C5-C6 141°; N4-C5-C8-S9 57°; C5-C8-S9-C10 73°,2.47
5,C1-C2-N4-C5 -167°; C2-N4-C5-C6 -63°; N4-C5-C8-S9 76°; C5-C8-S9-C10 -163°,2.75